**Acidities of Sc1ccnc(Oc2ccccc2)n1, computed (gas phase, 298.15 K, ±0.03 eV)**

| ion formed | atom | deprotonation enthalpy (eV) |
| --- | --- | --- |
| [S-]c1ccnc(Oc2ccccc2)n1 | S | 14.214 |